# Computed bonds broken and formed (isolated molecules, 298.15 K, bond dissociation enthalpies in kcal/mol, ±0.5 kcal/mol)

O=C(CS)OO[N+](=O)[O-] + N -> N[N+](=O)[O-] + O=C(CS)OO; broken N-O in O=C(CS)OO[N+](=O)[O-] 28.7, N-H in N 107.2; formed N-N in N[N+](=O)[O-] 51.5, O-H in O=C(CS)OO 97.2; ΔH 135.9 - 148.7 = -12.8 kcal/mol